Tautomeric equilibria (computed, isolated molecules, 298.15 K, ±0.5 kcal/mol):

tautomer A: tautomer B; ΔH (A to B) (kcal/mol); ΔG (A to B) (kcal/mol)
O=C(OCO)C(O)c1ccccc1: OCOC(O)=C(O)c1ccccc1; 24.8; 24.3
O=C(OCO)C(O)c1ccccc1: O=C(c1ccccc1)C(O)OCO; 11.3; 11.2
O=C(OCS)C(O)Br: O=C(Br)C(O)OCS; 10.8; 10.5
O=C(OCS)C(O)Br: OC(Br)=C(O)OCS; 29.6; 29.3